A distorted molecule, computed positions (Å) and forces (eV/Å, ±0.009). Atoms in the order of the SMILES, hydrogens last

**CC(=O)CCOC(=S)CBr**

Energy above the relaxed shape: 7.985 eV

atom x y z Fx Fy Fz
C1 0.002 2.595 0.904 4.255 -4.172 1.524
C2 -0.596 1.285 1.178 -5.380 -1.101 1.261
O3 -1.061 0.717 2.187 2.509 1.938 -0.008
C4 -1.207 0.667 -0.048 -3.129 -0.799 3.484
C5 -1.301 -0.808 0.167 0.234 -1.062 -7.296
O6 0.116 -1.531 -0.072 -19.116 2.853 33.730
C7 0.631 -1.536 -0.950 19.366 -2.220 -27.139
S8 0.123 -1.525 -2.423 -1.957 0.856 -5.962
C9 2.111 -1.974 -0.814 -4.382 5.391 7.464
Br10 3.154 -0.403 -0.284 -0.127 -0.302 0.205
H11 0.177 3.184 1.744 1.285 0.486 1.639
H12 -0.530 3.197 0.342 -3.057 2.220 -3.465
H13 0.884 2.162 0.292 -0.522 1.729 1.007
H14 -2.195 1.220 -0.375 1.286 -1.443 1.399
H15 -0.692 0.937 -0.806 3.911 0.942 -5.661
H16 -1.780 -1.179 0.951 -0.669 -1.261 4.023
H17 -1.830 -1.323 -0.702 0.516 1.019 0.759
H18 2.489 -2.275 -1.575 4.350 -3.379 -9.228
H19 2.067 -2.683 -0.081 0.628 -1.696 2.264